## Calculated isomers (isolated molecules, 298.15 K, ±0.3 kcal/mol)

### C8H14O3

isomer	ΔH relative to the lowest isomer listed (kcal/mol)
C1CC[C@H]2OCOC[C@@H]2OC1	0.0
C1CC[C@H]2OCOC[C@H]2OC1	0.7

### C8H14O

isomer	ΔH relative to the lowest isomer listed (kcal/mol)
C=CC[C@H](CO)C(=C)C	0.0
C=C(C)COCC(=C)C	6.1
CC#C[C@H](CO)CCC	9.1
C=CCCOCCC=C	12.1
C#CC[C@H](CO)CCC	13.3
C#CCCOCC(C)C	20.0
C#CCOCC(C)(C)C	20.5
C1CC1COCC1CC1	24.7